# Computed geometry (isolated molecules, Å, at the energy minimum)

33
C11H19N3
H -2.5060 4.9924 0.0231
C 2.4338 -3.8111 0.6053
H 0.8149 -4.4221 -1.4199
C -1.0705 1.9993 0.2514
H -0.5396 -3.4269 -0.8373
H -0.7610 1.0320 -1.6545
H 2.1499 -4.6443 1.2450
C 0.3308 -0.2227 1.2924
H 3.0071 -4.2129 -0.2459
H 2.3893 -1.4062 -0.0845
C 0.3412 -3.9821 -0.5269
C 1.6238 -1.9614 -0.6370
N -1.8034 3.0666 -0.2624
H -0.6967 3.4874 -2.0302
H -2.1278 2.4638 -2.2428
C -0.5971 0.9834 -0.5874
H 2.0676 -2.2969 -1.5890
H -0.9424 4.6936 0.8072
H 0.4731 -0.8374 -1.9256
H -2.4370 4.0291 1.4874
C -0.7988 1.9019 1.6277
N 1.2444 -3.0974 0.1845
H 0.0341 -4.7913 0.1330
H 3.0838 -3.1461 1.1730
C 0.0894 -0.1221 -0.0780
H 0.0773 0.7388 3.1818
H 0.8221 -1.0947 1.6952
C -1.7235 3.3076 -1.6866
C -0.1134 0.8016 2.1190
H -1.1235 2.6676 2.3126
C -1.9162 4.2536 0.5592
N 0.5018 -1.1207 -0.9622
H -2.3277 4.1779 -1.9275

Structure: CN(C)CNc1cccc(N(C)C)c1

35
C12H20N2O
C 0.0995 2.5001 -2.6556
H -1.5841 -2.1489 1.6199
C 2.3007 -2.0049 0.2036
C -1.7007 1.6088 -1.0441
H -1.8619 2.2657 -0.1859
C 1.9603 1.6787 -1.7101
C -1.2876 -0.4344 0.5291
H -0.8289 1.3969 1.6249
H 0.2923 -1.5041 2.9675
H -0.4803 3.0513 -3.3749
H -1.9424 -0.4845 -1.5135
H -1.0601 -0.0096 2.6515
C 1.1987 -1.4359 2.3687
H 0.1508 -1.0477 -0.9229
H 2.9396 -1.1271 0.2921
H 3.0113 1.4950 -1.5839
H 1.6046 -0.4305 2.4771
H -3.1207 0.1614 -0.3805
N -1.9050 -1.7499 0.7463
C -0.3061 1.7781 -1.5563
O 0.9626 0.5003 0.1608
H 2.8160 -2.8505 0.6588
C 0.8820 1.2624 -0.9682
C -1.4074 0.4834 1.7474
H 2.1647 -2.2200 -0.8567
C 0.9616 -1.7647 0.8969
N 1.4636 2.4453 -2.7335
H -2.3982 1.9401 -1.8150
H -2.4559 0.7515 1.8928
H -2.9079 -1.6377 0.8347
H 0.3800 -2.6850 0.8212
C 0.1831 -0.7010 0.1159
H 2.0172 2.8785 -3.4457
H 1.9185 -2.1379 2.7902
C -2.0601 0.1768 -0.6526

Structure: CC(C)[C@@H]1Oc2c[nH]cc2CC[C@@]1(C)N

24
C8H12O4
O 1.5063 0.5333 -1.5676
C -1.8875 -0.1754 0.3193
H 0.7422 1.1379 -1.5483
C -1.9734 1.1344 -0.4434
H 3.6002 -0.7757 -0.9938
C 0.1737 -1.0988 1.2953
C 2.1656 -1.8176 0.1905
O -1.0924 1.5292 -1.1796
H -3.3262 2.2253 0.7918
H -0.1837 -0.8423 2.2839
H -2.7011 -0.8001 -0.0668
H 2.8345 -2.6521 0.3859
C -0.5673 -0.8633 0.2111
H 3.6375 -0.3473 0.7332
C 2.9924 -0.5718 -0.1117
C -3.2403 1.9233 -0.2523
H -4.1068 1.3030 -0.4807
H -2.1434 0.0267 1.3625
C 2.1225 0.6283 -0.3781
H -0.2169 -1.0980 -0.7820
H 1.5275 -2.0814 -0.6518
O 1.9624 1.5421 0.3884
O 1.4054 -1.6615 1.3829
H -3.2311 2.8018 -0.8887

Structure: CC(=O)C/C=C/OCCC(=O)O

28
C13H13FO
F -6.7095 0.9766 0.4748
H -2.3080 2.5428 -0.6424
H -4.2259 0.3826 0.3792
C -6.2463 2.1416 -0.0082
C -2.6106 1.5751 -0.2537
C 2.1407 0.3646 -0.3882
C -1.5700 0.6031 -0.0291
C 3.0757 -1.7524 0.2528
C 3.2527 -0.4598 -0.2259
H 5.4872 -1.9441 -0.8996
H -0.0069 1.8310 -0.6651
H 1.6731 -3.2130 0.9347
H -4.6654 3.3009 -0.6285
H -0.2826 -1.7517 0.6458
O 4.0781 -2.6465 0.4521
C 1.7888 -2.2048 0.5638
H -7.0297 2.8637 -0.1738
C -0.2692 0.8507 -0.2785
C 5.3904 -2.2124 0.1537
H 6.0402 -3.0521 0.3745
C 0.8505 -0.0644 -0.0845
H 4.2327 -0.0831 -0.4736
H 2.2859 1.3700 -0.7625
C -3.9169 1.3455 -0.0086
H 5.6735 -1.3598 0.7730
C -4.9472 2.3317 -0.2396
H -1.8810 -0.3601 0.3594
C 0.6998 -1.3754 0.3979

Structure: COc1ccc(/C=C/C=C/C=C\F)cc1

28
C13H13FO
H 0.1274 -2.0931 -3.5064
C -2.5328 2.4379 4.4159
C 1.1122 -2.8972 -5.1098
H -1.9005 1.8676 5.0982
C -2.1355 0.5778 1.3303
H 0.2456 -3.2776 -5.6267
C -1.1504 0.1435 0.4686
F 2.2563 -3.1494 -5.7657
C 0.5160 1.1402 1.8654
H -2.0345 3.3729 4.1547
H 1.5528 1.3643 2.0809
C -1.8004 1.3049 2.4777
H 0.1810 -0.9766 -1.6778
H 2.2856 0.2483 0.1627
C 2.2900 -1.7519 -3.2842
C 1.1645 -0.6989 -1.3206
C 0.2054 0.4162 0.7163
O -2.8434 1.6860 3.2588
H 3.2750 -0.7665 -1.7290
H -3.4812 2.6539 4.8956
C -0.4663 1.5876 2.7468
C 1.2848 -0.0178 -0.1642
C 2.3099 -1.0717 -2.1165
H -0.1777 2.1459 3.6234
H -3.1782 0.3682 1.1398
C 1.1016 -2.2429 -3.9481
H 3.2312 -1.9550 -3.7760
H -1.4385 -0.4166 -0.4099

Structure: COc1ccc(/C=C/C=C\C=C/F)cc1

28
C13H13FO
C -1.1760 -0.2522 0.5088
C -0.6534 -1.1622 1.3537
O 1.5670 2.9103 -3.2513
H 2.6584 1.3117 -1.6406
H 1.5812 4.2605 -4.7346
H -2.2455 1.4633 -1.2051
C -1.4734 -1.9295 2.2620
C -1.0414 -2.8709 3.1286
C 1.5834 1.3296 -1.5337
C -0.4521 0.5678 -0.4570
C -0.5394 2.2234 -2.2451
C 0.9453 0.5418 -0.5989
H 0.2854 4.5151 -3.5459
C 0.8443 2.1773 -2.3660
H 0.1543 3.2014 -4.7419
C 0.3341 -3.2817 3.3157
H -1.1360 2.8657 -2.8736
H 0.4145 -1.3392 1.3561
H -2.5367 -1.7223 2.2313
C 0.6618 -4.2281 4.1940
H 1.1276 -2.8215 2.7438
C -1.1674 1.4218 -1.2937
H -0.0264 -4.7686 4.8274
H 1.5428 -0.1003 0.0329
C 0.8428 3.7673 -4.1122
H -2.2517 -0.1043 0.5281
F 1.9356 -4.6064 4.3716
H -1.7788 -3.3702 3.7456

Structure: COc1ccc(/C=C/C=C\C=C\F)cc1